# Reaction enthalpies from bond strengths, computed (isolated molecules, 298.15 K, bond dissociation enthalpies in kJ/mol, ±2 kJ/mol)

N#CCC=CC=C=O + F → N#CCF + C=CC=C=O; broken C-C in N#CCC=CC=C=O 397.5, F-H in F 570.3; formed C-F in N#CCF 412.9, C-H in C=CC=C=O 469.7; ΔH 967.8 - 882.6 = 85.2 kJ/mol